Vibrations of CC(=O)NC/C=C\c1cccc(Br)c1, C11H12BrNO, computed (gas phase, harmonic)

Harmonic vibrations (cm^-1): 21, 33, 44, 50, 68, 89, 160, 181, 198, 283, 288, 317, 343, 417, 422, 439, 452, 512, 561, 620, 650, 676, 684, 703, 750, 810, 854, 878, 916, 924, 982, 994, 1003, 1013, 1016, 1058, 1078, 1095, 1116, 1124, 1185, 1213, 1249, 1276, 1299, 1320, 1334, 1373, 1406, 1438, 1451, 1470, 1480, 1494, 1510, 1551, 1608, 1639, 1694, 1747, 3058, 3065, 3123, 3142, 3149, 3151, 3175, 3182, 3200, 3207, 3216, 3660
Zero-point energy: 129.9 kcal/mol
Entropy at 298.15 K (vibrations below 60 cm^-1 counted as 60): 514.4 J/(mol K)
Rotational constants (GHz): 0.833, 0.204, 0.174